Computed bonds broken and formed (gas phase, 298.15 K, bond dissociation enthalpies in kJ/mol, ±1.9 kJ/mol)

C#CN(S)C(=O)O + N (ammonia) -> C#CN(N)C(=O)O + S (hydrogen sulfide)
Broken: N-S in C#CN(S)C(=O)O 210.0, N-H in N (ammonia) 448.6
Formed: N-N in C#CN(N)C(=O)O 241.9, S-H in S (hydrogen sulfide) 380.5
ΔH = 658.6 - 622.4 = 36.2 kJ/mol

C=CCNC(=O)O + [H][H] (hydrogen) -> C=CC (propene) + NC(=O)O
Broken: C-N in C=CCNC(=O)O 343.3, H-H in [H][H] (hydrogen) 435.4
Formed: C-H in C=CC (propene) 365.6, N-H in NC(=O)O 475.7
ΔH = 778.7 - 841.3 = -62.6 kJ/mol